Conformers of CC(=O)NC/C=C/c1cccc(C(C)C)c1, computed (isolated molecules, atoms numbered as in the SMILES, hydrogens last, ±0.4 kJ/mol)

conformer: shape | relative energy (kJ/mol)
1: C1-C2-N4-C5 -174°; C2-N4-C5-C6 85°; N4-C5-C6-C7 120°; C6-C7-C8-C9 170°; C11-C12-C13-C14 -121° | 0.0
2: C1-C2-N4-C5 -175°; C2-N4-C5-C6 88°; N4-C5-C6-C7 119°; C6-C7-C8-C9 -174°; C11-C12-C13-C14 65° | 0.1
3: C1-C2-N4-C5 -173°; C2-N4-C5-C6 87°; N4-C5-C6-C7 120°; C6-C7-C8-C9 -11°; C11-C12-C13-C14 61° | 0.4
4: C1-C2-N4-C5 -178°; C2-N4-C5-C6 114°; N4-C5-C6-C7 121°; C6-C7-C8-C9 -5°; C11-C12-C13-C14 60° | 0.4
5: C1-C2-N4-C5 179°; C2-N4-C5-C6 133°; N4-C5-C6-C7 118°; C6-C7-C8-C9 -12°; C11-C12-C13-C14 62° | 0.9